## Computed geometry (isolated molecules, Å, at the energy minimum)

17
C7H7NOS
C 2.82 -1.67 2.39
C 0.65 -1.03 1.05
C -0.69 -1.25 1.35
C -1.45 -0.73 0.28
C -1.17 2.23 -1.56
H -2.12 2.14 -1.03
C -0.55 -0.20 -0.62
O 0.69 0.74 -2.67
H 3.69 -1.94 2.93
H -1.27 2.89 -2.42
H -0.38 2.58 -0.89
N 0.71 -0.38 -0.15
C 1.82 -1.38 1.78
H -2.52 -0.74 0.18
H 1.53 -0.12 -0.67
H -1.05 -1.74 2.23
S -0.71 0.61 -2.19

Structure: C#Cc1ccc([S@@](C)=O)[nH]1

36
C11H20ClNO3
C -0.86 0.62 -0.80
H -1.91 -0.60 2.90
C -0.05 -1.33 2.07
H 0.28 2.55 -2.50
O 1.90 2.40 0.67
H -0.46 -1.31 -1.67
H 1.65 -2.47 1.41
C 0.91 1.69 -2.26
C 0.71 0.60 -3.30
H 1.69 -0.05 2.04
C -1.33 -1.52 2.87
C -1.06 -0.43 -1.90
C -0.73 0.10 -3.28
H 1.07 -0.42 3.66
H 1.40 -0.23 -3.11
C 0.55 1.19 -0.86
H 1.90 3.20 1.21
H 0.22 0.74 2.63
H -1.57 1.43 -0.96
H 0.15 -3.41 1.57
H 0.96 0.99 -4.30
C 0.68 2.35 0.10
N -1.14 0.12 0.54
Cl -2.77 -0.99 -1.87
H 1.26 0.41 -0.56
C 0.75 -2.61 2.01
H 1.95 2.05 -2.26
H -1.09 -1.80 3.90
H -2.11 -0.21 0.52
O -0.17 3.18 0.29
H -1.41 0.92 -3.52
H -1.94 -2.31 2.43
H -0.88 -0.68 -4.02
C 0.78 -0.19 2.63
O -0.38 -1.09 0.69
H 1.05 -2.91 3.02

Structure: CC(C)(C)ON[C@@H]1[C@@H](Cl)CCC[C@H]1C(=O)O